## Computed electron affinities of radicals (gas phase, 298.15 K, ±0.02 eV)

radical: anion | electron affinity (eV)
[CH2]S(=O)C1CNC1=O: [CH2-]S(=O)C1CNC1=O | 2.009
CS(=O)[C]1NC(=O)C1c1ccco1: CS(=O)[C-]1NC(=O)C1c1ccco1 | 2.055
CS[C]1C(=O)NC1CF: CS[C-]1C(=O)NC1CF | 2.074
CS(=O)[C]1NC(=O)C1CCl: CS(=O)[C-]1NC(=O)C1CCl | 2.106
CS(=O)(=O)C1C(=O)NC1c1ccc([NH])cc1: CS(=O)(=O)C1C(=O)NC1c1ccc([NH-])cc1 | 2.197
CS(=O)(=O)[C]1CC(=O)N1: CS(=O)(=O)[C-]1CC(=O)N1 | 2.199
[CH2]S(=O)C1C(=O)NC1CCl: [CH2-]S(=O)C1C(=O)NC1CCl | 2.207
CP(C)[C]1C(=O)NC1CCl: CP(C)[C-]1C(=O)NC1CCl | 2.325
CS(=O)(=O)[C]1NC(=O)C1c1ccccc1: CS(=O)(=O)[C-]1NC(=O)C1c1ccccc1 | 2.329
CS(=O)C1NC(=O)[C]1c1ccco1: CS(=O)C1NC(=O)[C-]1c1ccco1 | 2.336
CS(=O)[C]1NC(=O)C1OC(F)(F)F: CS(=O)[C-]1NC(=O)C1OC(F)(F)F | 2.337
[CH2]S(=O)C1NC(=O)C1c1ccco1: [CH2-]S(=O)C1NC(=O)C1c1ccco1 | 2.337
[CH2]S(=O)C1NC(=O)C1CCl: [CH2-]S(=O)C1NC(=O)C1CCl | 2.459
[CH2]S(=O)(=O)C1CNC1=O: [CH2-]S(=O)(=O)C1CNC1=O | 2.485
[CH2]S(=O)(=O)C1C(=O)NC1c1ccc(N)cc1: [CH2-]S(=O)(=O)C1C(=O)NC1c1ccc(N)cc1 | 2.546
CS(=O)[C]1CNC1=O: CS(=O)[C-]1CNC1=O | 2.549
[CH2]S(=O)C1NC(=O)C1OC(F)(F)F: [CH2-]S(=O)C1NC(=O)C1OC(F)(F)F | 2.562
CS(=O)(=O)C1NC(=O)[C]1c1ccccc1: CS(=O)(=O)C1NC(=O)[C-]1c1ccccc1 | 2.608
[CH2]S(=O)(=O)C1C(=O)NC1CC(=O)O: [CH2-]S(=O)(=O)C1C(=O)NC1CC(=O)O | 2.626
CS(=O)(=O)C1[CH]C(=O)N1: CS(=O)(=O)C1[CH-]C(=O)N1 | 2.690
[CH2]S(=O)(=O)C1CC(=O)N1: [CH2-]S(=O)(=O)C1CC(=O)N1 | 2.777
CS(=O)(=O)C1C(=O)NC1[CH]C(=O)O: CS(=O)(=O)C1C(=O)NC1[CH-]C(=O)O | 2.825
CS(=O)C1NC(=O)[C]1OC(F)(F)F: CS(=O)C1NC(=O)[C-]1OC(F)(F)F | 2.833
CS(=O)[C]1C(=O)NC1CCl: CS(=O)[C-]1C(=O)NC1CCl | 2.881
[CH2]S(=O)(=O)C1NC(=O)C1c1ccccc1: [CH2-]S(=O)(=O)C1NC(=O)C1c1ccccc1 | 2.884
CS(=O)(=O)[C]1CNC1=O: CS(=O)(=O)[C-]1CNC1=O | 2.961
CS(=O)(=O)[C]1C(=O)NC1c1ccc(N)cc1: CS(=O)(=O)[C-]1C(=O)NC1c1ccc(N)cc1 | 3.013
CS(=O)(=O)[C]1C(=O)NC1CC(=O)O: CS(=O)(=O)[C-]1C(=O)NC1CC(=O)O | 3.123
CP(C)C1C(=O)[N]C1CCl: CP(C)C1C(=O)[N-]C1CCl | 3.252
CS(=O)C1C[N]C1=O: CS(=O)C1C[N-]C1=O | 3.394
CS(=O)C1[N]C(=O)C1c1ccco1: CS(=O)C1[N-]C(=O)C1c1ccco1 | 3.480
CS(=O)(=O)C1C[N]C1=O: CS(=O)(=O)C1C[N-]C1=O | 3.526
CS(=O)C1[N]C(=O)C1CCl: CS(=O)C1[N-]C(=O)C1CCl | 3.582
CS(=O)(=O)C1C(=O)[N]C1c1ccc(N)cc1: CS(=O)(=O)C1C(=O)[N-]C1c1ccc(N)cc1 | 3.607
CS(=O)(=O)C1CC(=O)[N]1: CS(=O)(=O)C1CC(=O)[N-]1 | 3.626
CS(=O)C1C(=O)[N]C1CCl: CS(=O)C1C(=O)[N-]C1CCl | 3.674
CS(=O)(=O)C1C(=O)[N]C1CC(=O)O: CS(=O)(=O)C1C(=O)[N-]C1CC(=O)O | 3.696
CS(=O)(=O)C1[N]C(=O)C1c1ccccc1: CS(=O)(=O)C1[N-]C(=O)C1c1ccccc1 | 3.757
CS(=O)C1[N]C(=O)C1OC(F)(F)F: CS(=O)C1[N-]C(=O)C1OC(F)(F)F | 3.835
CS(=O)(=O)C1C(=O)NC1CC([O])=O: CS(=O)(=O)C1C(=O)NC1CC(=O)[O-] | 4.241